# Computed bonds broken and formed (isolated molecules, 298.15 K, bond dissociation enthalpies in kJ/mol, ±3 kJ/mol)

CS(=O)(=O)COC(=O)NCC(F)(F)F + chloromethane (CCl) -> methane (C) + CS(=O)(=O)COC(=O)NC(Cl)C(F)(F)F: ΔH -3.4 kJ/mol
  broken: H-C in CS(=O)(=O)COC(=O)NCC(F)(F)F 408.7, C-Cl in chloromethane (CCl) 349.7
  formed: H-C in methane (C) 438.0, C-Cl in CS(=O)(=O)COC(=O)NC(Cl)C(F)(F)F 323.8

CC(=O)CNC(=O)C(CC(N)=O)[N+](=O)[O-] + hydrogen ([H][H]) -> CC(=O)CNC(=O)C[N+](=O)[O-] + acetamide (CC(N)=O): ΔH -19.5 kJ/mol
  broken: C-C in CC(=O)CNC(=O)C(CC(N)=O)[N+](=O)[O-] 366.9, H-H in hydrogen ([H][H]) 435.4
  formed: C-H in CC(=O)CNC(=O)C[N+](=O)[O-] 409.6, C-H in acetamide (CC(N)=O) 412.2